**Enthalpies of isomers, computed (gas phase, 298.15 K, ±0.009 eV)**

C6H8O2:

isomer	enthalpy above the lowest of these (eV)
O=C(O)/C=C/C1CC1	0.020
O=C(O)/C=C\C1CC1	0.000

C10H9BrO2:

isomer	enthalpy above the lowest of these (eV)
O=C(O)c1cccc(/C=C\CBr)c1	0.054
O=C(O)c1cccc(/C=C/CBr)c1	0.000